**Calculated acidities (gas phase, 298.15 K, ±0.5 kcal/mol)**

COC(C)(CN)OC:

ion formed	atom	deprotonation enthalpy (kcal/mol)
COC(C)(C[NH-])OC	N	392.4

COC(C)(CO)OC:

ion formed	atom	deprotonation enthalpy (kcal/mol)
COC(C)(C[O-])OC	O	371.9

COC(C)(N)OC:

ion formed	atom	deprotonation enthalpy (kcal/mol)
COC(C)([NH-])OC	N	380.5